Calculated vibrations (isolated molecules, harmonic)

C#CC[C@@H](O)[C@@H](O)CC, C7H12O2:

Harmonic vibrations (cm^-1): 50, 80, 115, 147, 203, 220, 268, 273, 306, 344, 346, 444, 469, 496, 560, 645, 655, 666, 780, 835, 910, 964, 986, 1009, 1073, 1074, 1107, 1130, 1155, 1208, 1264, 1287, 1309, 1335, 1340, 1371, 1387, 1416, 1444, 1454, 1486, 1493, 1506, 1518, 2176, 2972, 3037, 3041, 3051, 3064, 3094, 3108, 3115, 3137, 3462, 3788, 3840
Zero-point energy: 113.0 kcal/mol
Entropy at 298.15 K (vibrations below 60 cm^-1 counted as 60): 420.4 J/(mol K)
Rotational constants (GHz): 1.938, 1.175, 0.893

C#CC[C@@H](O)[C@H](O)CC, C7H12O2:

Harmonic vibrations (cm^-1): 62, 93, 96, 116, 198, 217, 275, 307, 327, 344, 391, 400, 429, 502, 563, 642, 664, 716, 790, 858, 885, 960, 975, 1010, 1056, 1080, 1106, 1134, 1174, 1214, 1247, 1275, 1290, 1326, 1358, 1384, 1401, 1415, 1431, 1452, 1477, 1492, 1506, 1517, 2171, 3016, 3034, 3040, 3045, 3057, 3083, 3109, 3113, 3133, 3462, 3791, 3801
Zero-point energy: 113.0 kcal/mol
Entropy at 298.15 K (vibrations below 60 cm^-1 counted as 60): 420.2 J/(mol K)
Rotational constants (GHz): 4.356, 0.757, 0.733

C#CC[C@@H](O)[C@@H](O)CC#C, C8H10O2:

Harmonic vibrations (cm^-1): 46, 83, 112, 129, 146, 220, 275, 339, 343, 349, 381, 402, 452, 468, 534, 564, 644, 649, 654, 658, 665, 830, 893, 951, 966, 996, 1062, 1090, 1113, 1130, 1210, 1238, 1262, 1290, 1310, 1336, 1376, 1408, 1432, 1456, 1476, 1493, 2172, 2177, 3019, 3048, 3056, 3062, 3106, 3109, 3461, 3463, 3796, 3799
Zero-point energy: 101.1 kcal/mol
Entropy at 298.15 K (vibrations below 60 cm^-1 counted as 60): 429.6 J/(mol K)
Rotational constants (GHz): 1.755, 0.913, 0.698

C#CC[C@@H](O)[C@H](O)CC#C, C8H10O2:

Harmonic vibrations (cm^-1): 55, 67, 101, 122, 150, 236, 285, 303, 340, 343, 381, 390, 446, 468, 521, 567, 643, 644, 657, 665, 682, 839, 900, 952, 969, 982, 1050, 1088, 1102, 1138, 1208, 1220, 1247, 1291, 1303, 1350, 1377, 1396, 1429, 1458, 1477, 1481, 2172, 2175, 3043, 3055, 3059, 3075, 3108, 3111, 3460, 3463, 3782, 3798
Zero-point energy: 101.0 kcal/mol
Entropy at 298.15 K (vibrations below 60 cm^-1 counted as 60): 433.1 J/(mol K)
Rotational constants (GHz): 2.071, 0.784, 0.654

C#CC[C@@H](O)[C@@H](O)CC1CC1, C9H14O2:

Harmonic vibrations (cm^-1): 44, 66, 80, 109, 122, 150, 210, 271, 316, 343, 367, 377, 408, 417, 458, 528, 556, 644, 662, 687, 780, 820, 835, 856, 883, 918, 955, 979, 997, 1045, 1052, 1074, 1088, 1102, 1123, 1146, 1172, 1203, 1227, 1233, 1256, 1263, 1296, 1310, 1337, 1369, 1401, 1421, 1439, 1462, 1472, 1478, 1480, 1520, 2171, 3002, 3016, 3024, 3061, 3077, 3112, 3139, 3145, 3182, 3226, 3239, 3460, 3795, 3805
Zero-point energy: 134.8 kcal/mol
Entropy at 298.15 K (vibrations below 60 cm^-1 counted as 60): 455.0 J/(mol K)
Rotational constants (GHz): 2.640, 0.479, 0.448

C#CC[C@@H](O)[C@H](O)CC1CC1, C9H14O2:

Harmonic vibrations (cm^-1): 49, 56, 92, 121, 134, 151, 263, 273, 294, 323, 342, 363, 385, 441, 468, 505, 560, 640, 652, 684, 790, 816, 821, 849, 903, 939, 966, 967, 980, 1046, 1062, 1077, 1084, 1093, 1140, 1145, 1168, 1208, 1218, 1222, 1228, 1273, 1291, 1307, 1347, 1376, 1391, 1418, 1434, 1462, 1473, 1481, 1486, 1518, 2173, 3019, 3032, 3058, 3074, 3083, 3109, 3138, 3147, 3150, 3227, 3242, 3465, 3780, 3825
Zero-point energy: 134.8 kcal/mol
Entropy at 298.15 K (vibrations below 60 cm^-1 counted as 60): 453.0 J/(mol K)
Rotational constants (GHz): 2.025, 0.557, 0.501